Bond dissociation enthalpies of CN(C)c1ccc2nc(Cl)[nH]c2c1, computed (isolated molecules, 298.15 K, ±0.02 eV)

bond,radicals formed,bond dissociation enthalpy (eV)
C-N,methyl radical ([CH3]) + C[N]c1ccc2nc(Cl)[nH]c2c1,2.924
C-N,C[N]C + Clc1nc2cc[c]cc2[nH]1,4.050
C-Cl,CN(C)c1ccc2n[c][nH]c2c1 + chlorine atom ([Cl]),4.254
C-H,[CH2]N(C)c1ccc2nc(Cl)[nH]c2c1 + hydrogen atom ([H]),3.871
C-H,CN(C)c1[c]cc2nc(Cl)[nH]c2c1 + hydrogen atom ([H]),4.804
C-H,CN(C)c1c[c]c2nc(Cl)[nH]c2c1 + hydrogen atom ([H]),4.935
N-H,CN(C)c1ccc2c(c1)[N]C(Cl)=N2 + hydrogen atom ([H]),3.730
C-H,CN(C)c1[c]c2[nH]c(Cl)nc2cc1 + hydrogen atom ([H]),4.865